Tautomers, calculated (isolated molecules, 298.15 K, from a machine-learned potential, ±1.9 kJ/mol):

tautomer A: tautomer B, ΔH (A to B) (kJ/mol), ΔG (A to B) (kJ/mol)
CSc1ccc(C(=N)O)o1: CSc1ccc(C(N)=O)o1, -47.0, -48.8